**Conformers of OCC[C@H]1C=C(O)C1, calculated (gas phase, atoms numbered as in the SMILES, hydrogens last, ±0.004 eV)**

conformer: shape | energy above the lowest (eV)
- 1: H9-O1-C2-C3 -179°; O1-C2-C3-C4 63°; C2-C3-C4-C5 69°; C5-C6-O7-H16 0° | 0.000
- 2: H9-O1-C2-C3 178°; O1-C2-C3-C4 -66°; C2-C3-C4-C5 -173°; C5-C6-O7-H16 -1° | 0.002
- 3: H9-O1-C2-C3 -65°; O1-C2-C3-C4 71°; C2-C3-C4-C5 -46°; C5-C6-O7-H16 -1° | 0.004
- 4: H9-O1-C2-C3 -64°; O1-C2-C3-C4 -64°; C2-C3-C4-C5 -174°; C5-C6-O7-H16 -1° | 0.009
- 5: H9-O1-C2-C3 66°; O1-C2-C3-C4 -67°; C2-C3-C4-C5 -172°; C5-C6-O7-H16 0° | 0.014